**Computed electron affinities of radicals (isolated molecules, 298.15 K, ±2 kJ/mol)**

| radical | anion | electron affinity (kJ/mol) |
| --- | --- | --- |
| CC(C)(C)C[N]c1cccc([N+](=O)[O-])c1 | CC(C)(C)C[N-]c1cccc([N+](=O)[O-])c1 | 227.0 |
| O=C([CH]C1CC1)C=CCc1ccccc1 | O=C(C=CCc1ccccc1)[CH-]C1CC1 | 188.5 |
| [NH]CC1CC(=O)N([N+](=O)[O-])C1 | [NH-]CC1CC(=O)N([N+](=O)[O-])C1 | 160.9 |
| NCC1[CH]C(=O)N([N+](=O)[O-])C1 | NCC1[CH-]C(=O)N([N+](=O)[O-])C1 | 252.7 |
| [CH2]C(=O)c1ccc(C)s1 | [CH2-]C(=O)c1ccc(C)s1 | 200.3 |
| [NH]Nc1nnn[nH]1 | [NH-]Nc1nnn[nH]1 | 140.1 |
| N[N]c1nnn[nH]1 | N[N-]c1nnn[nH]1 | 172.5 |
| NNC1=NN=N[N]1 | NNc1nnn[n-]1 | 322.3 |
| CCc1ccc2ccc(C[NH])cc2n1 | CCc1ccc2ccc(C[NH-])cc2n1 | 119.9 |
| CC(C)c1ccc2cc([S])oc2c1 | CC(C)c1ccc2cc([S-])oc2c1 | 241.3 |
| [C]#CC(=O)CC=C | [C-]#CC(=O)CC=C | 364.7 |
| C#CC(=O)[CH]C=C | C#CC(=O)[CH-]C=C | 216.1 |